Relaxed molecules, calculated positions (Å). Atoms in no particular order

{"atoms": ["H", "H", "C", "H", "O", "H", "C", "C", "H", "O", "H", "H", "H", "C", "H", "S", "Cl", "C"],
 "positions": [[-2.41, -1.55, 0.26], [3.06, 1.48, -0.06], [2.09, 1.15, 0.32], [-2.97, -1.93, -1.37], [-3.18, 0.01, -0.87], [1.38, 1.97, 0.27], [-1.03, -1.04, -1.31], [2.21, 0.63, 1.73], [-0.52, -2.0, -1.37], [-0.69, 0.65, 0.36], [1.24, 0.33, 2.12], [-1.06, -0.63, -2.33], [2.91, -0.2, 1.79], [-2.44, -1.19, -0.78], [-2.75, 0.64, -0.29], [1.53, -0.15, -0.81], [2.83, 1.92, 2.8], [-0.21, -0.09, -0.47]]}

Bonds of each atom but hydrogen, with their lengths:
C3: H2 1.09, H6 1.09, C8 1.51, S16 1.81
O5: C14 1.41, H15 0.96
C7: H9 1.09, H12 1.10, C14 1.51, C18 1.51
C8: C3 1.51, H11 1.09, H13 1.09, Cl17 1.79
O10: C18 1.21
C14: H1 1.10, H4 1.08, O5 1.41, C7 1.51
S16: C3 1.81, C18 1.77
Cl17: C8 1.79
C18: C7 1.51, O10 1.21, S16 1.77

Double bond: O10=C18

SMILES: O=C(CCO)SCCCl

Atoms in the order of the SMILES: O10, C18, C7, C14, O5, S16, C3, C8, Cl17

{"atoms": ["C", "C", "C", "N", "H", "C", "C", "C", "H", "H", "H", "C", "H"],
 "positions": [[1.05, 0.13, 0.23], [0.35, 1.02, -1.87], [-1.2, 0.0, -0.56], [-0.91, 0.63, -1.69], [1.8, -0.06, 0.98], [-0.65, -0.97, 1.63], [-0.98, -1.55, 2.63], [-0.26, -0.28, 0.44], [0.56, 1.54, -2.8], [-2.23, -0.32, -0.43], [-1.27, -2.07, 3.51], [1.36, 0.8, -0.94], [2.37, 1.14, -1.14]]}

Bonds of each atom but hydrogen, with their lengths:
C1: H5 1.08, C8 1.39, C12 1.38
C2: N4 1.33, H9 1.09, C12 1.39
C3: N4 1.33, C8 1.40, H10 1.09
N4: C2 1.33, C3 1.33
C6: C7 1.20, C8 1.43
C7: C6 1.20, H11 1.06
C8: C1 1.39, C3 1.40, C6 1.43
C12: C1 1.38, C2 1.39, H13 1.08

Triple bond: C6#C7
Aromatic bonds: C1:C8, C1:C12, C2:N4, C2:C12, C3:N4, C3:C8

SMILES: C#Cc1cccnc1

Atoms in the order of the SMILES: C7, C6, C8, C1, C12, C2, N4, C3